Geometry of C=CC[C@@H]1N[C@@H]1C#CC, C8H11N, computed (isolated molecules, Å, at the energy minimum):

20
C=CC[C@@H]1N[C@@H]1C#CC
H 0.643 1.945 -2.965
C 0.898 0.619 1.621
H 1.619 1.892 3.139
H 2.124 0.119 3.260
C 0.789 -0.745 1.011
H -1.065 -1.349 2.016
C -0.634 -1.236 1.028
N -1.088 -2.259 0.083
C 1.581 0.892 2.732
H -2.623 -0.754 0.185
H -1.026 2.150 -3.496
C -1.576 -0.866 -0.063
H 1.133 -0.711 -0.026
C -0.734 0.604 -2.098
H -0.074 0.791 -4.091
H 0.359 1.411 1.112
H 1.426 -1.447 1.553
H -0.361 -2.406 -0.611
C -0.273 1.414 -3.221
C -1.118 -0.064 -1.168

Rotational constants (GHz): 2.038, 1.027, 0.740